# Conformers (computed, isolated molecules, atoms numbered as in the SMILES, hydrogens last, ±0.004 eV)

## O=CC[C@@H](CCO)CCF

{"conformer": "1", "shape": "O1-C2-C3-C4 4°; C2-C3-C4-C5 -79°; C3-C4-C5-C6 60°; C4-C5-C6-O7 61°; C5-C6-O7-H19 -87°; hydrogen bond O7-H···O1 2.01 Å", "delta_e_ev": 0.000}
{"conformer": "2", "shape": "O1-C2-C3-C4 -16°; C2-C3-C4-C5 154°; C3-C4-C5-C6 -175°; C4-C5-C6-O7 175°; C5-C6-O7-H19 -61°", "delta_e_ev": 0.022}
{"conformer": "3", "shape": "O1-C2-C3-C4 4°; C2-C3-C4-C5 72°; C3-C4-C5-C6 -174°; C4-C5-C6-O7 -78°; C5-C6-O7-H19 -79°", "delta_e_ev": 0.024}
{"conformer": "4", "shape": "O1-C2-C3-C4 -4°; C2-C3-C4-C5 -61°; C3-C4-C5-C6 -60°; C4-C5-C6-O7 75°; C5-C6-O7-H19 171°", "delta_e_ev": 0.047}
{"conformer": "5", "shape": "O1-C2-C3-C4 -122°; C2-C3-C4-C5 62°; C3-C4-C5-C6 -176°; C4-C5-C6-O7 55°; C5-C6-O7-H19 66°", "delta_e_ev": 0.047}

## O=CC[C@@H](CCc1ccccc1)B(O)O

{"conformer": "1", "shape": "O1-C2-C3-C4 5°; C2-C3-C4-C5 68°; C3-C4-C5-C6 -125°; C4-C5-C6-C7 -63°; C5-C6-C7-C8 103°", "delta_e_ev": 0.000}
{"conformer": "2", "shape": "O1-C2-C3-C4 6°; C2-C3-C4-C5 71°; C3-C4-C5-C6 -152°; C4-C5-C6-C7 -53°; C5-C6-C7-C8 -68°", "delta_e_ev": 0.041}
{"conformer": "3", "shape": "O1-C2-C3-C4 122°; C2-C3-C4-C5 174°; C3-C4-C5-C6 -166°; C4-C5-C6-C7 -64°; C5-C6-C7-C8 99°", "delta_e_ev": 0.192}
{"conformer": "4", "shape": "O1-C2-C3-C4 -122°; C2-C3-C4-C5 176°; C3-C4-C5-C6 -171°; C4-C5-C6-C7 -69°; C5-C6-C7-C8 109°", "delta_e_ev": 0.207}
{"conformer": "5", "shape": "O1-C2-C3-C4 11°; C2-C3-C4-C5 91°; C3-C4-C5-C6 -59°; C4-C5-C6-C7 -179°; C5-C6-C7-C8 86°", "delta_e_ev": 0.227}

## O=CC[C@@H](CCc1ccccc1)OC(F)(F)F

{"conformer": "1", "shape": "O1-C2-C3-C4 4°; C2-C3-C4-C5 75°; C3-C4-C5-C6 -173°; C4-C5-C6-C7 -178°; C5-C6-C7-C8 -90°", "delta_e_ev": 0.000}
{"conformer": "2", "shape": "O1-C2-C3-C4 1°; C2-C3-C4-C5 73°; C3-C4-C5-C6 -172°; C4-C5-C6-C7 65°; C5-C6-C7-C8 60°", "delta_e_ev": 0.002}
{"conformer": "3", "shape": "O1-C2-C3-C4 -120°; C2-C3-C4-C5 71°; C3-C4-C5-C6 -168°; C4-C5-C6-C7 67°; C5-C6-C7-C8 64°", "delta_e_ev": 0.035}
{"conformer": "4", "shape": "O1-C2-C3-C4 122°; C2-C3-C4-C5 -57°; C3-C4-C5-C6 -170°; C4-C5-C6-C7 67°; C5-C6-C7-C8 64°", "delta_e_ev": 0.042}
{"conformer": "5", "shape": "O1-C2-C3-C4 -118°; C2-C3-C4-C5 72°; C3-C4-C5-C6 -175°; C4-C5-C6-C7 -178°; C5-C6-C7-C8 89°", "delta_e_ev": 0.080}

## O=CC[C@@H](CCl)C(F)(F)F

{"conformer": "1", "shape": "O1-C2-C3-C4 5°; C2-C3-C4-C5 67°; C3-C4-C5-Cl6 52°; C3-C4-C7-F8 -178°", "delta_e_ev": 0.000}
{"conformer": "2", "shape": "O1-C2-C3-C4 -12°; C2-C3-C4-C5 150°; C3-C4-C5-Cl6 -66°; C3-C4-C7-F8 -68°", "delta_e_ev": 0.033}
{"conformer": "3", "shape": "O1-C2-C3-C4 3°; C2-C3-C4-C5 75°; C3-C4-C5-Cl6 -163°; C3-C4-C7-F8 57°", "delta_e_ev": 0.080}
{"conformer": "4", "shape": "O1-C2-C3-C4 4°; C2-C3-C4-C5 -50°; C3-C4-C5-Cl6 -58°; C3-C4-C7-F8 -65°", "delta_e_ev": 0.092}
{"conformer": "5", "shape": "O1-C2-C3-C4 -145°; C2-C3-C4-C5 77°; C3-C4-C5-Cl6 -68°; C3-C4-C7-F8 58°", "delta_e_ev": 0.096}